Geometry of C#CCSSCC, C5H8S2 (computed, isolated molecules, Å, at the energy minimum)

Rotational constants (GHz): 2.264, 1.348, 1.039

15
C#CCSSCC C5H8S2
C 2.113 1.615 0.347
C 2.134 0.445 0.059
C 2.159 -0.967 -0.286
S 0.573 -1.605 -0.925
S -0.616 -1.592 0.718
C -1.391 0.053 0.675
C -2.290 0.267 -0.526
H 2.096 2.646 0.599
H 2.444 -1.569 0.575
H 2.876 -1.151 -1.088
H -0.602 0.799 0.732
H -1.956 0.085 1.608
H -2.740 1.259 -0.488
H -1.715 0.190 -1.447
H -3.085 -0.476 -0.554